Isomers of C13H20F6N2O2S, computed (gas phase, 298.15 K, ±0.3 kcal/mol)

{"isomer": "C[C@H]1C[C@H](S)[C@@H](N(O)C(F)(F)F)[C@H](C(=O)CCN)C[C@H]1C(F)(F)F", "enthalpy_above_the_lowest_of_these_kcal_per_mol": 0.0}
{"isomer": "C[C@H]1C[C@H](S)[C@@H](N(O)C(F)(F)F)[C@@H](C(=O)CCN)C[C@@H]1C(F)(F)F", "enthalpy_above_the_lowest_of_these_kcal_per_mol": 2.3}
{"isomer": "C[C@H]1C[C@H](S)[C@H](N(O)C(F)(F)F)[C@H](C(=O)CCN)C[C@@H]1C(F)(F)F", "enthalpy_above_the_lowest_of_these_kcal_per_mol": 2.5}
{"isomer": "C[C@H]1C[C@@H](S)[C@H](N(O)C(F)(F)F)[C@H](C(=O)CCN)C[C@H]1C(F)(F)F", "enthalpy_above_the_lowest_of_these_kcal_per_mol": 4.3}